Computed enthalpies of isomers (gas phase, 298.15 K):

C9H12O4 (±0.6 kcal/mol)

| isomer | relative enthalpy (kcal/mol) |
| --- | --- |
| C=C/C=C(/C(=O)COC)C(=O)OC | 41.2 |
| C=C/C=C(\OC(C)=O)C(=O)COC | 37.5 |
| C=C/C=C(\COC)C(=O)CC(=O)O | 30.2 |
| C=C/C=C(\CCO)C(=O)CC(=O)O | 18.2 |
| C=CCC(=O)CCC(=O)CC(=O)O | 6.2 |
| CC(C)(C)c1cc(O)oc1C(=O)O | 0.0 |

C6H6F3NO4 (±0.6 kcal/mol)

| isomer | relative enthalpy (kcal/mol) |
| --- | --- |
| O=C(O)C/C=N\OC(=O)CC(F)(F)F | 43.5 |
| NC(=O)CC(=O)OC(=O)CC(F)(F)F | 0.0 |

C5H7BN2O2 (±0.5 kcal/mol)

| isomer | relative enthalpy (kcal/mol) |
| --- | --- |
| N#CC/N=C/C=C\B(O)O | 36.2 |
| Cc1cc(B(O)O)cnn1 | 27.4 |
| Cc1cnc(B(O)O)cn1 | 4.8 |
| Nc1ccncc1B(O)O | 0.0 |

C8H11Cl (±0.19 kcal/mol)

| isomer | relative enthalpy (kcal/mol) |
| --- | --- |
| ClC/C=C\C=C/C1CC1 | 2.6 |
| ClC/C=C/C=C\C1CC1 | 1.7 |
| ClC/C=C\C=C\C1CC1 | 1.5 |
| ClC/C=C/C=C/C1CC1 | 0.0 |